## Conformers of C#Cc1ncnc(OC(F)(F)F)c1C(=O)O, calculated (gas phase, atoms numbered as in the SMILES, hydrogens last, from a machine-learned potential, ±0.4 kJ/mol)

{"conformer": "1", "shape": "N6-C7-O8-C9 1°; C7-O8-C9-F10 180°; C7-C13-C14-O15 -114°; C13-C14-O16-H19 -179°", "delta_e_kj_per_mol": 0.00}
{"conformer": "2", "shape": "N6-C7-O8-C9 -90°; C7-O8-C9-F10 -60°; C7-C13-C14-O15 -130°; C13-C14-O16-H19 -179°", "delta_e_kj_per_mol": 13.55}
{"conformer": "3", "shape": "N6-C7-O8-C9 0°; C7-O8-C9-F10 -62°; C7-C13-C14-O15 -45°; C13-C14-O16-H19 8°", "delta_e_kj_per_mol": 16.39}
{"conformer": "4", "shape": "N6-C7-O8-C9 -79°; C7-O8-C9-F10 -55°; C7-C13-C14-O15 53°; C13-C14-O16-H19 -4°", "delta_e_kj_per_mol": 30.16}